Isomers of C18H28BrNO2, computed (gas phase, 298.15 K, ±1.3 kJ/mol):

| isomer | enthalpy above the lowest of these (kJ/mol) |
| --- | --- |
| C=C[C@H]1CCC[C@H]2O[C@H]3NCCC[C@H]3[C@]12C[C@H]1COC[C@@H]1Br | 0 |
| C=C[C@H]1CCC[C@H]2O[C@@H]3NCCC[C@H]3[C@]12C[C@@H]1COC[C@@H]1Br | 11 |
| C=C[C@H]1CCC[C@H]2O[C@H]3NCCC[C@@H]3[C@]12C[C@@H]1COC[C@@H]1Br | 35 |
| C=C[C@H]1CCC[C@H]2O[C@@H]3NCCC[C@H]3[C@]12C[C@H]1COC[C@H]1Br | 39 |